## Computed electron affinities of radicals (isolated molecules, 298.15 K, ±2 kJ/mol)

radical,anion,electron affinity (kJ/mol)
CN(C)N1CCO[C](C#N)C1,CN(C)N1CCO[C-](C#N)C1,130